Reaction enthalpies from bond strengths, calculated (gas phase, 298.15 K, bond dissociation enthalpies in kJ/mol, ±2 kJ/mol)

COC(=O)COC(=O)NCCl + C -> COC + O=CCOC(=O)NCCl
Broken: O-C in COC(=O)COC(=O)NCCl 421, C-H in C 438
Formed: O-C in COC 349, C-H in O=CCOC(=O)NCCl 375
ΔH = 859 - 724 = 135 kJ/mol

COC(=O)COC(=O)NCN + N -> CN + NCNC(=O)OCC(=O)O
Broken: C-O in COC(=O)COC(=O)NCN 372, N-H in N 449
Formed: C-N in CN 352, O-H in NCNC(=O)OCC(=O)O 465
ΔH = 821 - 817 = 4 kJ/mol